Relaxed molecules: calculated positions (bohr); atoms in the order of the SMILES, hydrogens last

C=COCC(=C)C1CC1:

atom x y z
C1 0.203 5.825 -3.438
C2 -1.775 4.399 -2.800
O3 -1.755 2.011 -1.890
C4 0.678 0.912 -1.561
C5 0.338 -1.682 -0.480
C6 1.328 -3.689 -1.639
C7 -1.058 -1.793 1.949
C8 0.383 -1.420 4.384
C9 -0.744 -3.953 3.749
H10 -0.151 7.705 -4.138
H11 2.137 5.203 -3.294
H12 -3.692 5.076 -2.971
H13 1.769 2.096 -0.259
H14 1.663 0.837 -3.374
H15 2.356 -3.489 -3.394
H16 1.135 -5.569 -0.867
H17 -2.902 -0.914 1.892
H18 -0.489 -0.310 5.856
H19 2.410 -1.245 4.240
H20 -2.387 -4.560 4.793
H21 0.551 -5.445 3.243

C=C[C@H](OC(=O)CC(C)=O)C(C)=O:

atom x y z
C1 2.091 6.577 -1.169
C2 1.257 4.275 -1.741
C3 0.604 2.348 0.219
O4 1.920 0.075 -0.413
C5 1.608 -1.799 1.279
O6 0.388 -1.561 3.189
C7 2.920 -4.169 0.436
C8 1.338 -5.727 -1.422
C9 -1.446 -5.905 -0.917
O10 2.364 -6.783 -3.165
C11 -2.260 1.892 0.193
C12 -3.780 3.583 1.879
O13 -3.172 0.292 -1.157
H14 2.411 7.137 0.771
H15 2.484 7.952 -2.625
H16 0.945 3.703 -3.680
H17 1.169 2.978 2.096
H18 4.710 -3.739 -0.470
H19 3.231 -5.334 2.105
H20 -1.795 -6.294 1.074
H21 -2.322 -4.085 -1.337
H22 -2.269 -7.364 -2.102
H23 -3.136 5.532 1.730
H24 -5.770 3.446 1.404
H25 -3.485 2.969 3.826